Tautomers (computed, isolated molecules, 298.15 K, machine-learned potential, ±0.5 kcal/mol)

{"tautomer_a": "C=Cc1nc(C(=O)OC)c[nH]1", "tautomer_b": "C=Cc1ncc(C(=O)OC)[nH]1", "delta_h_a_to_b_kcal_per_mol": -2.8, "delta_g_a_to_b_kcal_per_mol": -2.6}
{"tautomer_a": "C=Cc1nc(C(=O)OC)c[nH]1", "tautomer_b": "CC=C1N=CC(C(=O)OC)=N1", "delta_h_a_to_b_kcal_per_mol": 12.9, "delta_g_a_to_b_kcal_per_mol": 12.8}
{"tautomer_a": "C=Cc1nc(C(=O)OC)c[nH]1", "tautomer_b": "C=CC1=NC(=C(O)OC)C=N1", "delta_h_a_to_b_kcal_per_mol": 22.1, "delta_g_a_to_b_kcal_per_mol": 22.7}
{"tautomer_a": "C=Cc1nc(C(=O)OC)c[nH]1", "tautomer_b": "C=CC1=NC(C(=O)OC)C=N1", "delta_h_a_to_b_kcal_per_mol": 19.9, "delta_g_a_to_b_kcal_per_mol": 20.1}
{"tautomer_a": "C=Cc1nc(C(C)(C)C)c[nH]1", "tautomer_b": "C=Cc1ncc(C(C)(C)C)[nH]1", "delta_h_a_to_b_kcal_per_mol": 1.1, "delta_g_a_to_b_kcal_per_mol": 1.2}
{"tautomer_a": "C=Cc1nc(C(C)(C)C)c[nH]1", "tautomer_b": "CC=C1N=CC(C(C)(C)C)=N1", "delta_h_a_to_b_kcal_per_mol": 9.2, "delta_g_a_to_b_kcal_per_mol": 9.2}
{"tautomer_a": "C=Cc1nc(C(C)C)c[nH]1", "tautomer_b": "C=Cc1ncc(C(C)C)[nH]1", "delta_h_a_to_b_kcal_per_mol": 0.9, "delta_g_a_to_b_kcal_per_mol": 0.9}
{"tautomer_a": "C=Cc1nc(C(C)C)c[nH]1", "tautomer_b": "CC=C1N=CC(C(C)C)=N1", "delta_h_a_to_b_kcal_per_mol": 8.8, "delta_g_a_to_b_kcal_per_mol": 8.9}
{"tautomer_a": "C=Cc1nc(C(N)=O)c[nH]1", "tautomer_b": "CC=C1N=CC(C(=N)O)=N1", "delta_h_a_to_b_kcal_per_mol": 23.9, "delta_g_a_to_b_kcal_per_mol": 24.5}
{"tautomer_a": "C=Cc1nc(C(N)=O)c[nH]1", "tautomer_b": "C=Cc1nc(C(=N)O)c[nH]1", "delta_h_a_to_b_kcal_per_mol": 12.8, "delta_g_a_to_b_kcal_per_mol": 13.4}
{"tautomer_a": "C=Cc1nc(C(N)=O)c[nH]1", "tautomer_b": "C=CC1=NC(C(N)=O)C=N1", "delta_h_a_to_b_kcal_per_mol": 18.7, "delta_g_a_to_b_kcal_per_mol": 19.1}
{"tautomer_a": "C=Cc1nc(C)c[nH]1", "tautomer_b": "C=Cc1ncc(C)[nH]1", "delta_h_a_to_b_kcal_per_mol": 0.4, "delta_g_a_to_b_kcal_per_mol": 0.5}
{"tautomer_a": "C=Cc1nc(C)c[nH]1", "tautomer_b": "CC=C1N=CC(C)=N1", "delta_h_a_to_b_kcal_per_mol": 8.5, "delta_g_a_to_b_kcal_per_mol": 8.5}
{"tautomer_a": "C=Cc1nc(C=O)c[nH]1", "tautomer_b": "C=CC1=NC(=CO)C=N1", "delta_h_a_to_b_kcal_per_mol": 12.4, "delta_g_a_to_b_kcal_per_mol": 13.0}
{"tautomer_a": "C=Cc1nc(C=O)c[nH]1", "tautomer_b": "C=CC1=NC(C=O)C=N1", "delta_h_a_to_b_kcal_per_mol": 20.9, "delta_g_a_to_b_kcal_per_mol": 20.5}
{"tautomer_a": "C=Cc1nc(C=O)c[nH]1", "tautomer_b": "C=Cc1ncc(C=O)[nH]1", "delta_h_a_to_b_kcal_per_mol": -2.0, "delta_g_a_to_b_kcal_per_mol": -1.8}
{"tautomer_a": "C=Cc1nc(C=O)c[nH]1", "tautomer_b": "CC=C1N=CC(C=O)=N1", "delta_h_a_to_b_kcal_per_mol": 13.0, "delta_g_a_to_b_kcal_per_mol": 12.9}
{"tautomer_a": "C=Cc1nc(CN)c[nH]1", "tautomer_b": "C=Cc1ncc(CN)[nH]1", "delta_h_a_to_b_kcal_per_mol": -0.6, "delta_g_a_to_b_kcal_per_mol": -0.3}
{"tautomer_a": "C=Cc1nc(CN)c[nH]1", "tautomer_b": "CC=C1N=CC(CN)=N1", "delta_h_a_to_b_kcal_per_mol": 9.0, "delta_g_a_to_b_kcal_per_mol": 8.9}
{"tautomer_a": "C=Cc1nc(CO)c[nH]1", "tautomer_b": "CC=C1N=CC(CO)=N1", "delta_h_a_to_b_kcal_per_mol": 8.6, "delta_g_a_to_b_kcal_per_mol": 8.9}
{"tautomer_a": "C=Cc1nc(CO)c[nH]1", "tautomer_b": "C=Cc1ncc(CO)[nH]1", "delta_h_a_to_b_kcal_per_mol": 0.5, "delta_g_a_to_b_kcal_per_mol": 0.5}
{"tautomer_a": "C=Cc1nc(Cc2ccccc2)c[nH]1", "tautomer_b": "CC=C1N=CC(Cc2ccccc2)=N1", "delta_h_a_to_b_kcal_per_mol": 9.0, "delta_g_a_to_b_kcal_per_mol": 8.9}
{"tautomer_a": "C=Cc1nc(Cc2ccccc2)c[nH]1", "tautomer_b": "C=Cc1ncc(Cc2ccccc2)[nH]1", "delta_h_a_to_b_kcal_per_mol": 0.3, "delta_g_a_to_b_kcal_per_mol": 0.2}
{"tautomer_a": "C=Cc1nc(N(C)C)c[nH]1", "tautomer_b": "C=Cc1ncc(N(C)C)[nH]1", "delta_h_a_to_b_kcal_per_mol": 2.6, "delta_g_a_to_b_kcal_per_mol": 2.6}
{"tautomer_a": "C=Cc1nc(N(C)C)c[nH]1", "tautomer_b": "CC=C1N=CC(N(C)C)=N1", "delta_h_a_to_b_kcal_per_mol": 2.0, "delta_g_a_to_b_kcal_per_mol": 1.3}
{"tautomer_a": "C=Cc1nc(N)c[nH]1", "tautomer_b": "C=Cc1ncc(N)[nH]1", "delta_h_a_to_b_kcal_per_mol": 2.3, "delta_g_a_to_b_kcal_per_mol": 1.9}
{"tautomer_a": "C=Cc1nc(N)c[nH]1", "tautomer_b": "CCC1=NC(=N)C=N1", "delta_h_a_to_b_kcal_per_mol": 10.2, "delta_g_a_to_b_kcal_per_mol": 10.1}
{"tautomer_a": "C=Cc1nc(N)c[nH]1", "tautomer_b": "CC=C1N=CC(N)=N1", "delta_h_a_to_b_kcal_per_mol": 2.0, "delta_g_a_to_b_kcal_per_mol": 2.1}
{"tautomer_a": "C=Cc1nc(N)c[nH]1", "tautomer_b": "CC=C1N=CC(=N)N1", "delta_h_a_to_b_kcal_per_mol": 6.5, "delta_g_a_to_b_kcal_per_mol": 6.1}
{"tautomer_a": "C=Cc1nc(NC(C)=O)c[nH]1", "tautomer_b": "C=C(O)N=C1C=NC(CC)=N1", "delta_h_a_to_b_kcal_per_mol": 30.9, "delta_g_a_to_b_kcal_per_mol": 32.0}
{"tautomer_a": "C=Cc1nc(NC(C)=O)c[nH]1", "tautomer_b": "CC=C1N=CC(=NC(C)=O)N1", "delta_h_a_to_b_kcal_per_mol": 9.1, "delta_g_a_to_b_kcal_per_mol": 9.3}
{"tautomer_a": "C=Cc1nc(NC(C)=O)c[nH]1", "tautomer_b": "CCC1=NC(=NC(C)=O)C=N1", "delta_h_a_to_b_kcal_per_mol": 24.6, "delta_g_a_to_b_kcal_per_mol": 24.2}
{"tautomer_a": "C=Cc1nc(NC(C)=O)c[nH]1", "tautomer_b": "C=Cc1nc(N=C(C)O)c[nH]1", "delta_h_a_to_b_kcal_per_mol": 6.1, "delta_g_a_to_b_kcal_per_mol": 7.1}